**Calculated isomers (gas phase, 298.15 K)**

C9H14ClN3O3 (±1.1 kJ/mol)

| isomer | enthalpy above the lowest of these (kJ/mol) |
| --- | --- |
| CCO[C@@H]1N[C@@H]([C@@H](O)c2ncc(Cl)[nH]2)[C@H]1O | 5.4 |
| CCO[C@@H]1N[C@@H]([C@@H](O)c2ncc(Cl)[nH]2)[C@@H]1O | 2.7 |
| CCO[C@@H]1N[C@@H]([C@H](O)c2ncc(Cl)[nH]2)[C@@H]1O | 2.4 |
| CCO[C@@H]1N[C@@H]([C@H](O)c2ncc(Cl)[nH]2)[C@H]1O | 0.0 |

C7H7NO (±1.7 kJ/mol)

| isomer | enthalpy above the lowest of these (kJ/mol) |
| --- | --- |
| CC#C/C=C/C=N/C=O | 112.0 |
| N=C/C=C/c1ccco1 | 0.0 |

C16H21N3O3S2 (±1.4 kJ/mol)

| isomer | enthalpy above the lowest of these (kJ/mol) |
| --- | --- |
| CC(=O)[C@@H]1CCC[C@@]1(CS[C@@H]1CCSC1)OC(=O)c1cncnn1 | 8.3 |
| CC(=O)[C@@H]1CCC[C@]1(CS[C@@H]1CCSC1)OC(=O)c1cncnn1 | 5.6 |
| CC(=O)[C@@H]1CCC[C@@]1(CS[C@H]1CCSC1)OC(=O)c1cncnn1 | 2.5 |
| CC(=O)[C@@H]1CCC[C@]1(CS[C@H]1CCSC1)OC(=O)c1cncnn1 | 0.0 |

C5H12SSi (±1.4 kJ/mol)

| isomer | enthalpy above the lowest of these (kJ/mol) |
| --- | --- |
| [SiH3]CSCC1CC1 | 176.9 |
| C=CCCSC[SiH3] | 153.2 |
| C=C(C)CSC[SiH3] | 132.2 |
| [SiH3][C@@H]1CC[C@@H](S)C1 | 84.4 |
| CC(=S)[Si](C)(C)C | 6.4 |
| C[Si](C)(C)/C=C/S | 5.1 |
| C[Si](C)(C)[C@@H]1CS1 | 4.3 |
| C[Si](C)(C)CC=S | 0.0 |

C14H24N2O5S2 (±1.4 kJ/mol)

| isomer | enthalpy above the lowest of these (kJ/mol) |
| --- | --- |
| NC(=O)[C@@H]1C[C@@H](S(=O)(=O)[C@H]2CCOC[C@@H]3OCCC[C@@H]32)SCN1 | 17.4 |
| NC(=O)[C@@H]1C[C@@H](S(=O)(=O)[C@@H]2CCOC[C@H]3OCCC[C@H]23)SCN1 | 13.6 |
| NC(=O)[C@@H]1C[C@@H](S(=O)(=O)[C@@H]2CCOC[C@@H]3OCCC[C@H]32)SCN1 | 9.0 |
| NC(=O)[C@@H]1C[C@@H](S(=O)(=O)[C@@H]2CCOC[C@H]3OCCC[C@@H]23)SCN1 | 0.0 |

C6H13NO (±0.8 kJ/mol)

| isomer | enthalpy above the lowest of these (kJ/mol) |
| --- | --- |
| CC(C)/C=C\[C@@H](N)O | 7.8 |
| CC(C)/C=C/[C@@H](N)O | 0.0 |

C17H19ClN2O (±4 kJ/mol)

| isomer | enthalpy above the lowest of these (kJ/mol) |
| --- | --- |
| C=C[C@@H]1C[C@@H]2[C@@H](C[C@@H](C#Cc3ccccc3)N2[C@@H](O)Cl)N1 | 232.9 |
| Clc1nc(CO[C@@H]2C[C@H]3CCC[C@H]3C2)nc2ccccc12 | 0.0 |

C8H13F2OP (±2 kJ/mol)

| isomer | enthalpy above the lowest of these (kJ/mol) |
| --- | --- |
| C=CO[C@@H](/C=C/C(F)F)P(C)C | 171.4 |
| CP(C)[C@@H]1CC[C@@H](C(F)F)C1=O | 0.0 |